Computed forces (kJ/mol/Å, ±0.9) and positions (Å), distorted molecules. Atoms in the order of the SMILES, hydrogens last

# C=C(C)[C@@H]1CC[C@H]1C#CC

Energy above the relaxed shape: 1098.6 kJ/mol

atom Fx Fy Fz x y z
C1 -345.9 -142.0 -407.5 3.054 0.347 0.433
C2 826.0 198.4 -1413.2 1.688 -0.019 0.734
C3 -844.0 -316.3 1037.2 1.235 -0.104 1.893
C4 395.2 -297.8 230.7 0.768 -0.253 -0.581
C5 -1322.6 -1160.0 449.0 1.388 0.048 -2.086
C6 471.8 -973.4 796.5 -0.215 0.494 -2.286
C7 -41.4 -21.2 -60.9 -0.410 0.618 -0.747
C8 -466.7 -273.0 396.9 -1.660 0.379 -0.052
C9 1471.8 554.2 -868.4 -2.611 -0.037 0.771
C10 -263.2 -29.7 1161.2 -3.767 -0.383 1.060
H11 26.6 9.1 135.6 3.928 0.538 0.990
H12 -72.1 16.8 303.8 3.329 0.330 -0.760
H13 -39.6 114.4 -171.5 0.961 -1.133 2.400
H14 -103.1 -40.9 -77.5 0.451 0.604 2.195
H15 475.8 174.5 396.7 1.771 0.136 2.657
H16 7.1 273.5 -85.5 0.541 -1.446 -0.446
H17 56.0 165.1 94.2 1.425 -0.957 -2.658
H18 880.8 945.7 -397.4 1.926 0.645 -2.421
H19 -18.9 -147.6 -125.7 -0.846 -0.343 -2.387
H20 -423.6 1010.5 -737.2 -0.556 1.146 -2.760
H21 93.9 246.7 83.6 -0.132 1.579 -0.522
H22 -542.6 -618.8 -550.8 -4.360 -0.879 0.581
H23 -88.7 48.7 -300.1 -3.523 -0.978 2.417
H24 -132.9 263.1 110.4 -4.388 0.264 1.549

# Cc1ccc(CN(C=O)C[SiH3])cc1

Energy above the relaxed shape: 656.6 kJ/mol

atom Fx Fy Fz x y z
C1 -92.8 -102.0 750.5 2.637 -0.797 2.925
C2 -577.8 60.5 -867.7 2.007 -0.593 1.745
C3 239.2 293.5 143.6 1.434 -1.724 0.866
C4 -14.6 37.9 268.6 0.915 -1.532 -0.406
C5 -32.9 -142.2 -278.6 0.580 -0.245 -0.761
C6 617.3 -52.5 -250.7 -0.165 -0.076 -2.067
N7 385.4 619.7 -641.8 -1.365 0.513 -1.866
C8 -474.7 559.7 282.7 -1.521 1.707 -2.540
O9 523.2 -482.0 -178.5 -2.636 2.561 -2.243
C10 -993.6 342.3 497.4 -2.259 -0.180 -1.284
Si11 -0.9 -405.2 -139.0 -2.396 0.468 0.723
C12 65.8 540.3 53.7 0.980 0.802 -0.045
C13 -94.0 -880.9 -287.8 1.640 0.722 1.184
H14 106.9 239.1 -121.5 2.300 -1.844 3.452
H15 77.2 -182.6 -132.6 2.293 0.062 3.692
H16 165.6 -22.2 -1.1 3.677 -0.704 2.886
H17 17.7 -127.9 57.0 1.632 -2.701 1.187
H18 -23.4 -70.3 -75.6 0.562 -2.380 -0.922
H19 -208.7 -191.4 216.2 0.566 0.637 -2.855
H20 -51.9 93.2 24.0 -0.169 -1.096 -2.551
H21 -158.8 -200.9 83.9 -0.632 2.309 -3.035
H22 275.6 -112.9 116.9 -3.386 0.215 -1.723
H23 52.3 -426.6 -35.1 -2.224 -1.165 -1.346
H24 29.0 121.3 18.2 -2.149 1.850 0.788
H25 -93.3 127.1 -22.2 -1.349 -0.523 1.383
H26 57.7 47.6 6.1 -3.781 0.007 1.131
H27 5.9 -326.6 130.7 0.841 1.967 -0.509
H28 198.8 643.7 382.6 1.873 1.494 1.655

# Cl/C=C/OCc1ccco1

Energy above the relaxed shape: 398.5 kJ/mol

atom Fx Fy Fz x y z
Cl1 -528.1 250.1 -1041.6 -1.789 1.917 -2.516
C2 606.9 -383.6 959.9 -0.966 1.759 -1.302
C3 -270.0 154.1 90.2 0.429 1.877 -1.102
O4 56.6 112.7 -426.1 1.071 1.773 0.145
C5 130.6 -360.9 -129.6 0.505 1.074 1.148
C6 -192.7 -136.6 -259.1 0.368 -0.413 0.932
C7 136.1 -325.1 51.8 1.025 -1.355 0.247
C8 139.1 240.5 -30.7 0.205 -2.587 0.209
C9 106.7 106.3 -23.0 -1.010 -2.254 0.592
O10 -393.1 491.8 367.7 -0.894 -0.987 0.874
H11 194.3 60.2 145.1 -1.674 1.089 -0.740
H12 43.0 -72.1 17.8 0.892 2.630 -1.750
H13 -385.6 161.9 147.1 -0.375 1.445 1.406
H14 157.3 36.4 292.2 1.245 1.176 1.829
H15 127.3 49.4 -24.1 2.029 -1.469 -0.026
H16 142.0 -332.1 -149.9 0.417 -3.455 -0.220
H17 -70.5 -53.0 12.5 -1.980 -2.654 0.616

# Cc1ccc(C=[N+]=[N-])cc1

Energy above the relaxed shape: 37.3 kJ/mol

atom Fx Fy Fz x y z
C1 -158.1 -29.6 -59.7 0.996 1.974 2.023
C2 130.7 90.0 213.9 0.480 1.012 0.924
C3 -46.2 -279.4 142.6 0.314 -0.312 1.207
C4 113.1 116.5 148.1 -0.171 -1.230 0.237
C5 -126.1 -114.5 -87.3 -0.398 -0.764 -1.040
C6 38.4 -95.9 72.8 -0.941 -1.649 -2.088
N7 34.7 433.3 -103.6 -1.082 -2.948 -1.829
N8 -33.6 -298.2 75.6 -1.257 -4.005 -1.538
C9 83.2 70.4 -2.4 -0.272 0.583 -1.315
C10 -88.6 -62.0 -140.7 0.222 1.454 -0.337
H11 61.7 -7.7 -21.4 0.099 2.380 2.542
H12 22.6 24.8 5.5 1.518 2.794 1.554
H13 13.4 -18.6 -12.8 1.613 1.499 2.777
H14 -29.2 88.3 -184.2 0.522 -0.734 2.266
H15 -17.0 -31.7 -11.6 -0.256 -2.260 0.527
H16 -5.8 -4.8 -22.5 -1.145 -1.338 -3.091
H17 -10.7 13.2 14.0 -0.433 0.922 -2.332
H18 17.7 105.9 -26.3 0.348 2.470 -0.578

# N#C[C@@](N)(F)CC1CCC1

Energy above the relaxed shape: 37.3 kJ/mol

atom Fx Fy Fz x y z
N1 8.6 49.1 4.8 2.255 2.081 -0.837
C2 -6.1 -123.4 -17.3 1.977 0.965 -0.814
C3 220.3 -15.5 -117.4 1.625 -0.500 -0.850
N4 -76.0 297.6 125.1 2.125 -1.079 -2.102
F5 -40.0 33.3 -21.4 2.309 -1.091 0.240
C6 -149.0 -42.3 -20.4 0.182 -0.714 -0.706
C7 -38.8 -183.1 264.3 -0.409 -0.188 0.553
C8 22.9 9.4 -211.5 -1.948 -0.439 0.869
C9 -82.8 44.9 39.0 -1.952 0.927 1.559
C10 -10.4 180.8 -93.8 -0.660 1.265 0.822
H11 -64.0 -226.6 -3.5 1.901 -2.013 -2.158
H12 86.6 16.1 -5.0 3.106 -0.963 -2.177
H13 8.9 9.4 -1.3 -0.012 -1.791 -0.771
H14 17.6 -2.3 -26.6 -0.345 -0.241 -1.534
H15 -2.6 39.9 -70.1 0.109 -0.635 1.441
H16 -5.0 -0.8 81.9 -2.439 -0.382 -0.136
H17 25.3 16.3 7.2 -2.292 -1.344 1.372
H18 58.9 -55.5 -3.3 -2.825 1.605 1.426
H19 12.6 1.8 9.0 -1.796 0.812 2.629
H20 13.5 -14.4 18.0 0.091 1.870 1.320
H21 -0.9 -34.6 42.2 -0.879 1.808 -0.125

# CS[C@@H](CCC(=O)O)OC(C)=O

Energy above the relaxed shape: 42.7 kJ/mol

atom Fx Fy Fz x y z
C1 -63.5 -136.5 -290.9 -0.852 1.067 -2.999
S2 101.8 17.8 55.0 0.760 1.033 -2.333
C3 50.5 -59.0 35.5 0.502 -0.106 -0.980
C4 -203.8 60.8 -0.6 1.866 -0.487 -0.331
C5 42.3 -62.9 -78.1 1.679 -1.403 0.881
C6 81.5 58.8 92.0 1.175 -0.700 2.078
O7 -100.7 -36.3 27.9 0.261 -1.043 2.763
O8 169.8 -167.2 -356.0 1.944 0.360 2.446
O9 86.5 3.7 -27.3 -0.334 0.470 0.047
C10 -100.3 -11.4 43.1 -1.587 0.022 0.137
C11 75.2 -76.7 -72.5 -2.282 0.677 1.323
O12 12.6 22.3 25.9 -2.081 -0.783 -0.617
H13 38.6 160.0 45.1 -1.177 0.009 -3.322
H14 3.8 -75.0 90.6 -0.812 1.716 -3.924
H15 -75.3 44.1 98.1 -1.592 1.480 -2.377
H16 -6.7 22.2 18.7 0.016 -1.005 -1.375
H17 81.4 -51.5 -68.7 2.396 -0.981 -1.098
H18 44.0 11.9 24.9 2.346 0.443 -0.074
H19 -43.3 17.6 14.5 2.674 -1.828 1.109
H20 38.3 58.1 1.4 0.995 -2.253 0.678
H21 -167.7 151.5 302.0 1.552 0.754 3.156
H22 2.6 58.2 5.8 -2.089 1.729 1.304
H23 -90.4 -2.8 -4.7 -3.315 0.452 1.259
H24 22.7 -7.8 19.0 -1.890 0.254 2.237